# Conformers (calculated, isolated molecules, atoms numbered as in the SMILES, hydrogens last, ±0.1 kcal/mol)

## CO/C=C/C=C\C=C\C(F)(F)F

conformer  shape                                                                     relative energy (kcal/mol)
1          C1-O2-C3-C4 0°; C3-C4-C5-C6 -180°; C5-C6-C7-C8 180°; C7-C8-C9-F10 0°      0.00
2          C1-O2-C3-C4 173°; C3-C4-C5-C6 179°; C5-C6-C7-C8 -179°; C7-C8-C9-F10 122°  2.04
3          C1-O2-C3-C4 0°; C3-C4-C5-C6 178°; C5-C6-C7-C8 -39°; C7-C8-C9-F10 120°     3.01
4          C1-O2-C3-C4 3°; C3-C4-C5-C6 42°; C5-C6-C7-C8 -173°; C7-C8-C9-F10 120°     3.44
5          C1-O2-C3-C4 -174°; C3-C4-C5-C6 38°; C5-C6-C7-C8 -169°; C7-C8-C9-F10 0°    5.06

## CO/C=C/C=C\C=C/C(N)=O

conformer  shape                                                                                         relative energy (kcal/mol)
1          C1-O2-C3-C4 0°; C3-C4-C5-C6 -180°; C5-C6-C7-C8 180°; C7-C8-C9-N10 179°; C8-C9-N10-H21 177°    0.00
2          C1-O2-C3-C4 0°; C3-C4-C5-C6 179°; C5-C6-C7-C8 173°; C7-C8-C9-N10 -35°; C8-C9-N10-H21 -19°     1.50
3          C1-O2-C3-C4 -1°; C3-C4-C5-C6 -174°; C5-C6-C7-C8 45°; C7-C8-C9-N10 44°; C8-C9-N10-H21 -19°     1.67
4          C1-O2-C3-C4 -174°; C3-C4-C5-C6 180°; C5-C6-C7-C8 180°; C7-C8-C9-N10 -178°; C8-C9-N10-H21 -6°  1.80

## CO/C=C/C=C\C=C\C(N)=O

conformer  shape                                                                                          relative energy (kcal/mol)
1          C1-O2-C3-C4 0°; C3-C4-C5-C6 -179°; C5-C6-C7-C8 179°; C7-C8-C9-N10 180°; C8-C9-N10-H21 175°     0.00
2          C1-O2-C3-C4 -1°; C3-C4-C5-C6 179°; C5-C6-C7-C8 177°; C7-C8-C9-N10 -21°; C8-C9-N10-H21 -172°    2.02
3          C1-O2-C3-C4 175°; C3-C4-C5-C6 -180°; C5-C6-C7-C8 179°; C7-C8-C9-N10 -179°; C8-C9-N10-H21 173°  2.38
4          C1-O2-C3-C4 1°; C3-C4-C5-C6 -178°; C5-C6-C7-C8 39°; C7-C8-C9-N10 -175°; C8-C9-N10-H21 17°      3.74

## CO/C=C/C=C/C=C/C1CCC1

conformer  shape                                                                       relative energy (kcal/mol)
1          C1-O2-C3-C4 -1°; C3-C4-C5-C6 -179°; C5-C6-C7-C8 -179°; C7-C8-C9-C10 128°    0.00
2          C1-O2-C3-C4 0°; C3-C4-C5-C6 -180°; C5-C6-C7-C8 -180°; C7-C8-C9-C10 131°     1.11
3          C1-O2-C3-C4 170°; C3-C4-C5-C6 -180°; C5-C6-C7-C8 -179°; C7-C8-C9-C10 -128°  1.97
4          C1-O2-C3-C4 170°; C3-C4-C5-C6 179°; C5-C6-C7-C8 179°; C7-C8-C9-C10 131°     3.05
5          C1-O2-C3-C4 2°; C3-C4-C5-C6 33°; C5-C6-C7-C8 180°; C7-C8-C9-C10 -128°       3.13